# Calculated geometry (isolated molecules, Å, at the energy minimum)

35
C12H19BO2S
C -0.7763 -0.5317 -1.1653
H 0.4169 3.9273 -1.2318
C -2.6996 -0.8897 0.4117
H -1.2591 -1.2293 -1.8531
H -0.8023 -1.8898 0.4949
C 1.5203 0.4248 -0.5413
H -2.8146 -2.2645 2.0579
B 3.5349 0.5715 -2.2555
H -0.5872 -1.2628 2.9578
H -1.1628 0.4635 -1.4059
O 3.0501 1.5653 -3.0520
H 1.1221 -1.5581 -1.2037
H -3.1301 -1.5910 -0.3066
S 1.2459 0.0457 1.2269
C 0.7332 2.9298 -1.0477
H -0.8894 1.0936 1.0498
H 2.3579 2.0805 -2.6258
H -2.7838 -0.5659 3.8554
H -2.8888 0.7224 2.6676
C 0.7265 -0.5613 -1.4103
H -4.2185 -1.2208 1.9118
C -0.5649 0.0727 1.2812
C -2.5037 -0.2872 2.8388
H -0.5416 0.4375 3.4045
H 4.8186 0.0873 -3.6145
H 3.5637 0.9391 -0.1003
C -0.9843 -0.2747 2.7064
O 4.5439 -0.2033 -2.7419
H 3.3159 -0.7449 -0.5060
C -3.1310 -1.2423 1.8300
H -3.0821 0.1034 0.1513
H 0.9305 -0.3335 -2.4603
C -1.1787 -0.8856 0.2624
C 3.0301 0.2708 -0.7840
C 1.0880 1.8012 -0.8026

Structure: C#C[C@]1(CB(O)O)CC[C@@H]2CCCC[C@H]2S1

18
C4H9NO4
H -1.2130 -1.4347 -0.2869
C -1.0656 -0.3917 -0.5614
H -1.4375 2.3326 1.0281
H 3.2120 0.4026 -0.0777
C 1.3523 -0.5978 -0.2155
O -1.1213 1.7758 0.3108
O 1.1955 -1.1869 0.8517
C 2.7247 -0.2982 -0.7521
H -0.1978 -0.4533 1.6770
C -1.5150 0.4778 0.6138
H 3.3029 -1.2184 -0.7515
O -2.9108 0.4382 0.7064
O -1.0232 0.0425 1.8353
H 0.4917 0.4347 -1.7296
H -1.7061 -0.1546 -1.4056
H 2.7066 0.1195 -1.7556
N 0.3099 -0.1891 -0.9657
H -3.1052 -0.0989 1.4785

Structure: CC(=O)NCC(O)(O)O

25
C8H14FNO
C 1.3422 0.5558 0.3591
H 1.3544 1.1041 -2.2815
H -0.6690 -1.3523 3.0378
H 0.0815 -1.8515 0.7563
C -0.1688 -0.2617 -1.5060
O 2.1722 1.7722 2.2623
N 0.9309 -0.1160 2.6515
H -1.1248 0.2954 2.5740
H 2.0317 -0.2543 0.1043
C -0.0808 0.1456 -0.0291
H -1.6393 -0.8880 -2.9606
H -0.2822 1.7627 -2.2599
H -0.7401 1.0110 0.1176
C -0.5356 -0.9632 0.9144
H 1.6729 1.4504 -0.1606
H -1.9287 -1.5547 -1.3620
H -2.2870 0.1432 -1.6884
H 0.4902 -1.1266 -1.6445
H 0.1776 0.5692 -3.4714
C 0.3052 0.8576 -2.4287
C -0.4374 -0.5301 2.3656
C -1.5871 -0.6696 -1.8947
H -1.5701 -1.2429 0.7240
F 0.9739 0.2872 3.9875
C 1.5183 0.8565 1.8329

Structure: CC(C)[C@H]1CCN(F)C(=O)C1

31
C11H20
H 3.2908 1.4702 -2.6931
H 0.8242 1.5393 0.1200
H 3.5396 -0.9125 -0.7089
C 1.9473 0.4134 -1.3598
H -2.5309 -1.9941 1.1532
C -1.7016 -1.3071 1.3505
H -3.7418 1.5059 1.6915
C -3.4213 -0.2650 3.0028
C 0.9120 -0.7205 -1.4947
C -3.5943 0.4372 1.6816
C 1.2692 1.6870 -0.8638
H -3.4522 0.3327 3.9006
C 2.5524 0.6683 -2.7376
H 1.4192 -1.5864 -1.9329
H -4.1294 -0.0893 0.9042
H -1.6644 -0.4306 -0.6749
H 0.8679 -1.6229 0.5284
H 1.9925 2.5010 -0.7945
C 0.2495 -1.1300 -0.2166
H -1.5102 0.6299 2.3656
H -3.8421 -1.2551 3.1013
C -1.0390 -0.9276 0.0624
H 2.6737 -0.1292 0.6186
C -2.2511 -0.1047 2.0783
H 3.8208 0.7929 -0.3492
C 3.0580 0.0141 -0.3911
H 0.4768 1.9960 -1.5480
H 0.1456 -0.4053 -2.2081
H 3.0473 -0.2267 -3.1179
H 1.7812 0.9585 -3.4531
H -0.9898 -1.8395 1.9851

Structure: CC(C)(C)C/C=C/CC1CC1